Reaction thermochemistry, calculated (gas phase, 298.15 K, machine-learned potential, ±0.7 kcal/mol)

| reaction | ΔH (kcal/mol) | ΔG (kcal/mol) |
| --- | --- | --- |
| CS(=O)c1cccc(C(=O)O)c1 + C (methane) -> Cc1cccc(S(C)=O)c1 + O=CO (formic acid) | 9.3 | 6.4 |
| CS(=O)c1cccc(C(=O)O)c1 + ClCl (chlorine) -> CS(=O)c1cc(C(=O)O)ccc1Cl + Cl (hydrogen chloride) | -28.4 | -27.7 |